## Calculated bonds broken and formed (isolated molecules, 298.15 K, bond dissociation enthalpies in kcal/mol, ±0.5 kcal/mol)

SCSCS + Cl -> SCSCCl + S; broken C-S in SCSCS 68.6, Cl-H in Cl 103.0; formed C-Cl in SCSCCl 77.2, S-H in S 90.9; ΔH 171.6 - 168.1 = 3.5 kcal/mol

CC(C)C(C)(C)CC(N)=O + CCl -> CC + CC(C)C(C)(Cl)CC(N)=O; broken C-C in CC(C)C(C)(C)CC(N)=O 84.4, C-Cl in CCl 83.6; formed C-C in CC 90.0, C-Cl in CC(C)C(C)(Cl)CC(N)=O 84.4; ΔH 168.0 - 174.4 = -6.4 kcal/mol

CS(=O)(=O)c1ccc(Cl)cc1 + ClCl -> CS(=O)(=O)c1ccc(Cl)c(Cl)c1 + Cl; broken C-H in CS(=O)(=O)c1ccc(Cl)cc1 115.0, Cl-Cl in ClCl 57.8; formed C-Cl in CS(=O)(=O)c1ccc(Cl)c(Cl)c1 96.1, H-Cl in Cl 103.0; ΔH 172.8 - 199.1 = -26.3 kcal/mol